Deprotonation enthalpy by substituent (calculated, isolated molecules, 298.15 K, ±2 kJ/mol):

substituent,molecule,product,deprotonation enthalpy (kJ/mol)
carboxymethyl,O=C(O)CNC(=O)NCO,O=C(O)CNC(=O)[N-]CO,1406.4
dimethylphosphino,CP(C)NC(=O)NCO,CP(C)NC(=O)[N-]CO,1463.7
methoxymethyl,COCNC(=O)NCO,COCNC(=O)[N-]CO,1465.9
2-oxopropyl,CC(=O)CNC(=O)NCO,CC(=O)CNC(=O)[N-]CO,1472.1
aminomethyl,NCNC(=O)NCO,NCNC(=O)[N-]CO,1472.4